# Computed enthalpies of homolysis (gas phase, 298.15 K, some bonds left out, machine-learned potential, ±2 kJ/mol)

## CC(=O)N1CC(C#N)CC1=O

{"bond": "C-H", "radicals_formed": "CC(=O)N1C[C](C#N)CC1=O + hydrogen atom, [H]", "enthalpy_of_homolysis_kj_per_mol": 375.9}
{"bond": "C-C", "radicals_formed": "methyl radical, [CH3] + N#CC1CC(=O)N([C]=O)C1", "enthalpy_of_homolysis_kj_per_mol": 385.0}
{"bond": "C-H", "radicals_formed": "CC(=O)N1[CH]C(C#N)CC1=O + hydrogen atom, [H]", "enthalpy_of_homolysis_kj_per_mol": 402.7}
{"bond": "C-H", "radicals_formed": "CC(=O)N1CC(C#N)[CH]C1=O + hydrogen atom, [H]", "enthalpy_of_homolysis_kj_per_mol": 404.8}
{"bond": "C-H", "radicals_formed": "[CH2]C(=O)N1CC(C#N)CC1=O + hydrogen atom, [H]", "enthalpy_of_homolysis_kj_per_mol": 409.2}
{"bond": "C-N", "radicals_formed": "acetyl radical, C[C]=O + N#CC1C[N]C(=O)C1", "enthalpy_of_homolysis_kj_per_mol": 415.6}
{"bond": "C-C", "radicals_formed": "CC(=O)N1C[CH]CC1=O + [C]#N", "enthalpy_of_homolysis_kj_per_mol": 483.4}

## CC(=O)OC1CN(C(F)(F)F)CCO1

{"bond": "C-O", "radicals_formed": "CC([O])=O + FC(F)(F)N1C[CH]OCC1", "enthalpy_of_homolysis_kj_per_mol": 380.5}
{"bond": "C-C", "radicals_formed": "methyl radical, [CH3] + O=[C]OC1CN(C(F)(F)F)CCO1", "enthalpy_of_homolysis_kj_per_mol": 394.0}
{"bond": "C-N", "radicals_formed": "CC(=O)OC1C[N]CCO1 + F[C](F)F", "enthalpy_of_homolysis_kj_per_mol": 404.5}
{"bond": "C-H", "radicals_formed": "CC(=O)OC1CN(C(F)(F)F)[CH]CO1 + hydrogen atom, [H]", "enthalpy_of_homolysis_kj_per_mol": 406.2}
{"bond": "C-O", "radicals_formed": "acetyl radical, C[C]=O + [O]C1CN(C(F)(F)F)CCO1", "enthalpy_of_homolysis_kj_per_mol": 414.2}
{"bond": "C-H", "radicals_formed": "[CH2]C(=O)OC1CN(C(F)(F)F)CCO1 + hydrogen atom, [H]", "enthalpy_of_homolysis_kj_per_mol": 414.8}
{"bond": "C-H", "radicals_formed": "CC(=O)O[C]1CN(C(F)(F)F)CCO1 + hydrogen atom, [H]", "enthalpy_of_homolysis_kj_per_mol": 417.2}
{"bond": "C-F", "radicals_formed": "CC(=O)OC1CN([C](F)F)CCO1 + fluorine atom, [F]", "enthalpy_of_homolysis_kj_per_mol": 523.8}

## CNC(=O)CCC(C)=O

{"bond": "C-C", "radicals_formed": "[CH2]C(=O)NC + [CH2]C(C)=O", "enthalpy_of_homolysis_kj_per_mol": 347.2}
{"bond": "C-C", "radicals_formed": "[CH2]CC(=O)NC + acetyl radical, C[C]=O", "enthalpy_of_homolysis_kj_per_mol": 358.9}
{"bond": "C-C", "radicals_formed": "CNC(=O)CC[C]=O + methyl radical, [CH3]", "enthalpy_of_homolysis_kj_per_mol": 359.3}
{"bond": "C-C", "radicals_formed": "CN[C]=O + [CH2]CC(C)=O", "enthalpy_of_homolysis_kj_per_mol": 375.6}
{"bond": "C-H", "radicals_formed": "CNC(=O)C[CH]C(C)=O + hydrogen atom, [H]", "enthalpy_of_homolysis_kj_per_mol": 382.2}
{"bond": "C-H", "radicals_formed": "[CH2]NC(=O)CCC(C)=O + hydrogen atom, [H]", "enthalpy_of_homolysis_kj_per_mol": 390.2}
{"bond": "C-N", "radicals_formed": "methyl radical, [CH3] + CC(=O)CCC([NH])=O", "enthalpy_of_homolysis_kj_per_mol": 397.0}
{"bond": "C-H", "radicals_formed": "CNC(=O)[CH]CC(C)=O + hydrogen atom, [H]", "enthalpy_of_homolysis_kj_per_mol": 400.4}
{"bond": "C-H", "radicals_formed": "[CH2]C(=O)CCC(=O)NC + hydrogen atom, [H]", "enthalpy_of_homolysis_kj_per_mol": 403.5}
{"bond": "C-N", "radicals_formed": "C[NH] + CC(=O)CC[C]=O", "enthalpy_of_homolysis_kj_per_mol": 409.7}
{"bond": "N-H", "radicals_formed": "C[N]C(=O)CCC(C)=O + hydrogen atom, [H]", "enthalpy_of_homolysis_kj_per_mol": 445.4}

## COP(=O)(OC)C1CC(CN)CO1

{"bond": "C-O", "radicals_formed": "methyl radical, [CH3] + COP([O])(=O)C1CC(CN)CO1", "enthalpy_of_homolysis_kj_per_mol": 336.3}
{"bond": "C-C", "radicals_formed": "COP(=O)(OC)C1C[CH]CO1 + [CH2]N", "enthalpy_of_homolysis_kj_per_mol": 339.9}
{"bond": "C-P", "radicals_formed": "CO[P](=O)OC + NCC1C[CH]OC1", "enthalpy_of_homolysis_kj_per_mol": 352.0}
{"bond": "C-N", "radicals_formed": "[CH2]C1COC(P(=O)(OC)OC)C1 + amino radical, [NH2]", "enthalpy_of_homolysis_kj_per_mol": 357.0}
{"bond": "C-H", "radicals_formed": "COP(=O)(OC)[C]1CC(CN)CO1 + hydrogen atom, [H]", "enthalpy_of_homolysis_kj_per_mol": 378.7}
{"bond": "C-H", "radicals_formed": "COP(=O)(OC)C1CC([CH]N)CO1 + hydrogen atom, [H]", "enthalpy_of_homolysis_kj_per_mol": 379.7}
{"bond": "C-H", "radicals_formed": "COP(=O)(OC)C1CC(CN)[CH]O1 + hydrogen atom, [H]", "enthalpy_of_homolysis_kj_per_mol": 394.7}
{"bond": "C-H", "radicals_formed": "COP(=O)(OC)C1C[C](CN)CO1 + hydrogen atom, [H]", "enthalpy_of_homolysis_kj_per_mol": 399.6}
{"bond": "C-H", "radicals_formed": "COP(=O)(OC)C1[CH]C(CN)CO1 + hydrogen atom, [H]", "enthalpy_of_homolysis_kj_per_mol": 408.7}
{"bond": "N-H", "radicals_formed": "COP(=O)(OC)C1CC(C[NH])CO1 + hydrogen atom, [H]", "enthalpy_of_homolysis_kj_per_mol": 416.2}
{"bond": "C-H", "radicals_formed": "[CH2]OP(=O)(OC)C1CC(CN)CO1 + hydrogen atom, [H]", "enthalpy_of_homolysis_kj_per_mol": 417.4}
{"bond": "O-P", "radicals_formed": "methoxy radical, C[O] + CO[P](=O)C1CC(CN)CO1", "enthalpy_of_homolysis_kj_per_mol": 458.3}

## OCBr

{"bond": "C-Br", "radicals_formed": "[CH2]O + bromine atom, [Br]", "enthalpy_of_homolysis_kj_per_mol": 287.5}
{"bond": "C-O", "radicals_formed": "hydroxyl radical, [OH] + [CH2]Br", "enthalpy_of_homolysis_kj_per_mol": 397.4}
{"bond": "C-H", "radicals_formed": "O[CH]Br + hydrogen atom, [H]", "enthalpy_of_homolysis_kj_per_mol": 401.6}
{"bond": "O-H", "radicals_formed": "[O]CBr + hydrogen atom, [H]", "enthalpy_of_homolysis_kj_per_mol": 439.5}

## CS(=O)C=CC(=O)Cc1ccc(Cl)cc1

{"bond": "C-S", "radicals_formed": "methyl radical, [CH3] + O=[S]C=CC(=O)Cc1ccc(Cl)cc1", "enthalpy_of_homolysis_kj_per_mol": 211.8}
{"bond": "C-S", "radicals_formed": "C[S]=O + [CH]=CC(=O)Cc1ccc(Cl)cc1", "enthalpy_of_homolysis_kj_per_mol": 267.6}
{"bond": "C-C", "radicals_formed": "CS(=O)C=C[C]=O + [CH2]c1ccc(Cl)cc1", "enthalpy_of_homolysis_kj_per_mol": 289.1}
{"bond": "C-H", "radicals_formed": "CS(=O)C=CC(=O)[CH]c1ccc(Cl)cc1 + hydrogen atom, [H]", "enthalpy_of_homolysis_kj_per_mol": 344.0}
{"bond": "C-C", "radicals_formed": "[CH]=CS(C)=O + O=[C]Cc1ccc(Cl)cc1", "enthalpy_of_homolysis_kj_per_mol": 401.0}
{"bond": "C-C", "radicals_formed": "[CH2]C(=O)C=CS(C)=O + Clc1cc[c]cc1", "enthalpy_of_homolysis_kj_per_mol": 404.8}
{"bond": "C-Cl", "radicals_formed": "CS(=O)C=CC(=O)Cc1cc[c]cc1 + chlorine atom, [Cl]", "enthalpy_of_homolysis_kj_per_mol": 405.7}
{"bond": "C-H", "radicals_formed": "[CH2]S(=O)C=CC(=O)Cc1ccc(Cl)cc1 + hydrogen atom, [H]", "enthalpy_of_homolysis_kj_per_mol": 428.2}
{"bond": "C-H", "radicals_formed": "CS(=O)C=[C]C(=O)Cc1ccc(Cl)cc1 + hydrogen atom, [H]", "enthalpy_of_homolysis_kj_per_mol": 454.0}
{"bond": "C-H", "radicals_formed": "CS(=O)[C]=CC(=O)Cc1ccc(Cl)cc1 + hydrogen atom, [H]", "enthalpy_of_homolysis_kj_per_mol": 461.2}
{"bond": "C-H", "radicals_formed": "CS(=O)C=CC(=O)Cc1[c]cc(Cl)cc1 + hydrogen atom, [H]", "enthalpy_of_homolysis_kj_per_mol": 474.4}
{"bond": "C-H", "radicals_formed": "CS(=O)C=CC(=O)Cc1c[c]c(Cl)cc1 + hydrogen atom, [H]", "enthalpy_of_homolysis_kj_per_mol": 478.9}

## CCC1CC1COC

{"bond": "C-O", "radicals_formed": "[CH2]C1CC1CC + methoxy radical, C[O]", "enthalpy_of_homolysis_kj_per_mol": 346.8}
{"bond": "C-O", "radicals_formed": "CCC1CC1C[O] + methyl radical, [CH3]", "enthalpy_of_homolysis_kj_per_mol": 348.6}
{"bond": "C-C", "radicals_formed": "methyl radical, [CH3] + [CH2]C1CC1COC", "enthalpy_of_homolysis_kj_per_mol": 364.5}
{"bond": "C-H", "radicals_formed": "CCC1CC1[CH]OC + hydrogen atom, [H]", "enthalpy_of_homolysis_kj_per_mol": 391.3}
{"bond": "C-C", "radicals_formed": "CCC1[CH]C1 + [CH2]OC", "enthalpy_of_homolysis_kj_per_mol": 400.9}
{"bond": "C-H", "radicals_formed": "[CH2]OCC1CC1CC + hydrogen atom, [H]", "enthalpy_of_homolysis_kj_per_mol": 401.8}
{"bond": "C-H", "radicals_formed": "C[CH]C1CC1COC + hydrogen atom, [H]", "enthalpy_of_homolysis_kj_per_mol": 406.1}
{"bond": "C-C", "radicals_formed": "ethyl radical, [CH2]C + COCC1[CH]C1", "enthalpy_of_homolysis_kj_per_mol": 411.5}
{"bond": "C-H", "radicals_formed": "[CH2]CC1CC1COC + hydrogen atom, [H]", "enthalpy_of_homolysis_kj_per_mol": 425.4}
{"bond": "C-H", "radicals_formed": "CC[C]1CC1COC + hydrogen atom, [H]", "enthalpy_of_homolysis_kj_per_mol": 445.7}
{"bond": "C-H", "radicals_formed": "CCC1C[C]1COC + hydrogen atom, [H]", "enthalpy_of_homolysis_kj_per_mol": 450.1}
{"bond": "C-H", "radicals_formed": "CCC1[CH]C1COC + hydrogen atom, [H]", "enthalpy_of_homolysis_kj_per_mol": 455.2}

## CC(C)(C)c1cnc(C(F)(F)F)nc1

{"bond": "C-C", "radicals_formed": "methyl radical, [CH3] + C[C](C)c1cnc(C(F)(F)F)nc1", "enthalpy_of_homolysis_kj_per_mol": 317.8}
{"bond": "C-C", "radicals_formed": "tert-butyl radical, C[C](C)C + FC(F)(F)c1nc[c]cn1", "enthalpy_of_homolysis_kj_per_mol": 426.5}
{"bond": "C-H", "radicals_formed": "[CH2]C(C)(C)c1cnc(C(F)(F)F)nc1 + hydrogen atom, [H]", "enthalpy_of_homolysis_kj_per_mol": 427.8}
{"bond": "C-C", "radicals_formed": "CC(C)(C)c1cn[c]nc1 + F[C](F)F", "enthalpy_of_homolysis_kj_per_mol": 435.4}
{"bond": "C-H", "radicals_formed": "CC(C)(C)c1[c]nc(C(F)(F)F)nc1 + hydrogen atom, [H]", "enthalpy_of_homolysis_kj_per_mol": 443.4}
{"bond": "C-F", "radicals_formed": "CC(C)(C)c1cnc([C](F)F)nc1 + fluorine atom, [F]", "enthalpy_of_homolysis_kj_per_mol": 494.2}